Computed positions (Å), relaxed molecules. Atoms in the order of the SMILES, hydrogens last

O=[N+]([O-])/C=C/C(F)(F)F:

atom x y z
O1 1.479 -2.133 0.253
N2 1.566 -1.078 0.859
O3 2.388 -0.816 1.726
C4 0.621 -0.009 0.548
C5 -0.307 -0.198 -0.374
C6 -1.294 0.869 -0.719
F7 -1.118 1.977 0.001
F8 -1.192 1.200 -2.008
F9 -2.540 0.440 -0.511
H10 0.781 0.879 1.135
H11 -0.385 -1.132 -0.910

CC(=O)Oc1ccnc(-c2ccccc2)n1:

atom x y z
C1 0.426 -4.444 2.225
C2 -0.498 -3.552 1.458
O3 -1.468 -3.889 0.845
O4 -0.050 -2.260 1.539
C5 -0.742 -1.246 0.917
C6 -2.127 -1.138 0.956
C7 -2.638 -0.009 0.340
N8 -1.878 0.915 -0.247
C9 -0.560 0.704 -0.215
C10 0.316 1.711 -0.853
C11 1.704 1.572 -0.805
C12 2.521 2.518 -1.409
C13 1.961 3.609 -2.067
C14 0.577 3.752 -2.115
C15 -0.243 2.809 -1.510
N16 0.040 -0.356 0.350
H17 0.501 -4.099 3.254
H18 0.054 -5.461 2.191
H19 1.421 -4.392 1.786
H20 -2.755 -1.879 1.417
H21 -3.706 0.163 0.316
H22 2.129 0.720 -0.296
H23 3.595 2.404 -1.369
H24 2.598 4.343 -2.538
H25 0.139 4.597 -2.626
H26 -1.317 2.908 -1.543